Reaction thermochemistry (computed, isolated molecules, 298.15 K, ±0.02 eV)

reaction: type | ΔH (eV)
CCC(C)C(O)Cl = OC(Cl)C1CCC1 + hydrogen, [H][H]: reverse of the opening of the four-membered ring with hydrogen | 1.501
methylcyclobutane, CC1CCC1 + OCCl = OC(Cl)C1CCC1 + methane, C: reverse of the exchange of groups with methane | -0.370
methyloxirane, CC1CO1 + OCCl = OC(Cl)C1CO1 + methane, C: reverse of the exchange of groups with methane | -0.296
O=C(Cl)C1CO1 + hydrogen, [H][H] = OC(Cl)C1CO1: reverse of the loss of hydrogen from the alcohol | -0.660
OC(O)OC(F)(F)F + hydrogen chloride, Cl = OC(Cl)OC(F)(F)F + water, O: reverse of the exchange of chlorine for hydroxyl | 0.259
OC(Cl)(Cl)OC(F)(F)F + hydrogen chloride, Cl = OC(Cl)OC(F)(F)F + chlorine, ClCl: reverse of the chlorination of a saturated carbon | 0.924
O=[N+]([O-])c1ccc(C(O)Cl)s1 + water, O = OC(Cl)c1cccs1 + nitric acid, O[N+](=O)[O-]: reverse of the nitration of the aromatic ring with nitric acid | 1.089
O=[N+]([O-])c1csc(C(O)Cl)c1 + water, O = OC(Cl)c1cccs1 + nitric acid, O[N+](=O)[O-]: reverse of the nitration of the aromatic ring with nitric acid | 1.181
OC([SiH3])(Cl)Cl + hydrogen chloride, Cl = OC([SiH3])Cl + chlorine, ClCl: reverse of the chlorination of a saturated carbon | 1.307
O=C([SiH3])Cl + hydrogen, [H][H] = OC([SiH3])Cl: reverse of the loss of hydrogen from the alcohol | -0.453
CC(C)(O)C(O)S = C=C(C)C(O)S + water, O: reverse of the addition of water to the C=C bond | 0.668
CC(Br)(CBr)C(O)S = C=C(C)C(O)S + bromine, BrBr: reverse of the addition of bromine to the C=C bond | 1.241
O=C(CCl)NC(O)S + hydrogen chloride, Cl = CC(=O)NC(O)S + chlorine, ClCl: reverse of the chlorination of a saturated carbon | 1.112
ethane, CC + O=CNC(O)S = CC(=O)NC(O)S + methane, C: reverse of the exchange of groups with methane | -0.418
CC(CCl)C(O)S + hydrogen chloride, Cl = CC(C)C(O)S + chlorine, ClCl: reverse of the chlorination of a saturated carbon | 1.246
OC(S)CCCl + hydrogen chloride, Cl = CCC(O)S + chlorine, ClCl: reverse of the chlorination of a saturated carbon | 1.252
ethane, CC + CC(O)S = CCC(O)S + methane, C: reverse of the exchange of groups with methane | -0.119
CN(C)C(O)(S)Cl + hydrogen chloride, Cl = CN(C)C(O)S + chlorine, ClCl: reverse of the chlorination of a saturated carbon | 1.445
CN(CCl)C(O)S + hydrogen chloride, Cl = CN(C)C(O)S + chlorine, ClCl: reverse of the chlorination of a saturated carbon | 1.422
methyl acetate, COC(C)=O + OCS = COC(=O)C(O)S + methane, C: reverse of the exchange of groups with methane | -0.121
COC(=O)C(O)(S)Cl + hydrogen chloride, Cl = COC(=O)C(O)S + chlorine, ClCl: reverse of the chlorination of a saturated carbon | 1.193
OC(S)OCCl + hydrogen chloride, Cl = COC(O)S + chlorine, ClCl: reverse of the chlorination of a saturated carbon | 1.316
COC(O)(S)Cl + hydrogen chloride, Cl = COC(O)S + chlorine, ClCl: reverse of the chlorination of a saturated carbon | 1.330